Computed positions (Å) and forces (kJ/mol/Å, ±0.9), distorted molecules. Atoms in the order of the SMILES, hydrogens last

**COP(=O)(OC)OCCN**

Energy above the relaxed shape: 166.7 kJ/mol

{"atoms": ["C", "O", "P", "O", "O", "C", "O", "C", "C", "N", "H", "H", "H", "H", "H", "H", "H", "H", "H", "H", "H", "H"],
 "positions": [[-1.461, 0.188, 2.227], [-1.024, -0.17, 0.961], [0.464, -0.34, 0.539], [1.352, 0.769, 1.091], [0.825, -1.653, 1.085], [2.124, -2.192, 1.17], [0.424, -0.491, -0.94], [0.625, 0.566, -1.836], [-0.614, 1.483, -1.77], [-1.826, 0.764, -2.37], [-1.201, -0.695, 2.991], [-0.914, 1.105, 2.63], [-2.453, 0.314, 2.352], [2.726, -1.403, 1.638], [2.458, -2.325, 0.159], [2.166, -3.08, 1.716], [0.824, 0.218, -2.807], [1.522, 1.146, -1.429], [-0.433, 2.343, -2.59], [-0.798, 2.006, -0.857], [-2.595, 1.325, -2.474], [-2.035, 0.02, -1.699]],
 "forces": [[480.9, -115.9, 357.8], [-135.7, -5.6, -123.6], [175.7, 663.8, 389.8], [-163.2, -190.5, -148.0], [-23.2, -479.4, 181.1], [77.0, 244.0, -70.1], [-20.0, -180.9, -296.1], [10.0, 328.7, 217.0], [-51.3, 125.7, -481.8], [373.4, -194.5, 168.5], [-34.2, 171.8, -144.6], [-59.6, -108.7, -70.4], [-322.3, 43.8, -63.3], [19.6, -43.2, -2.4], [45.6, -37.5, -39.9], [-40.4, -122.3, 77.5], [-4.6, -69.6, -100.6], [-104.9, -55.8, -73.8], [-5.1, -158.9, 180.3], [12.9, -15.7, 87.8], [-198.2, 174.0, -3.3], [-32.5, 26.5, -42.0]]}

**FC/C=C\c1cccs1**

Energy above the relaxed shape: 174.6 kJ/mol

{"atoms": ["F", "C", "C", "C", "C", "C", "C", "C", "S", "H", "H", "H", "H", "H", "H", "H"],
 "positions": [[1.807, -1.389, 3.126], [1.394, -0.845, 1.82], [-0.058, -1.097, 1.656], [-0.765, -0.742, 0.676], [-0.551, 0.091, -0.479], [-1.464, 0.563, -1.249], [-0.873, 1.373, -2.326], [0.539, 1.46, -2.191], [1.11, 0.816, -0.733], [1.629, 0.3, 1.969], [1.959, -1.476, 1.166], [-0.358, -1.674, 2.609], [-1.892, -1.068, 0.772], [-2.474, 0.349, -1.191], [-1.249, 1.747, -3.191], [1.201, 1.889, -2.819]],
 "forces": [[-68.3, 54.8, -122.4], [76.8, 135.6, 282.2], [328.2, -212.4, 544.0], [-627.2, 24.6, -250.4], [443.7, -85.1, 384.5], [-10.2, 270.2, -453.7], [358.6, -139.6, 256.9], [-415.3, -70.3, 161.4], [-150.8, -140.9, -14.7], [-4.4, -222.7, -95.8], [65.4, 53.9, -80.3], [-29.6, 79.2, -189.9], [201.4, 63.6, -37.8], [-167.4, -47.3, 14.7], [-172.4, 90.5, -205.0], [171.6, 145.6, -193.7]]}

**COC(=O)CC(=O)O[C@@H](C)Cc1ccc(F)cc1**

Energy above the relaxed shape: 28.3 kJ/mol

{"atoms": ["C", "O", "C", "O", "C", "C", "O", "O", "C", "C", "C", "C", "C", "C", "C", "F", "C", "C", "H", "H", "H", "H", "H", "H", "H", "H", "H", "H", "H", "H", "H", "H", "H"],
 "positions": [[-3.544, -3.236, -0.818], [-2.433, -3.411, 0.073], [-1.894, -2.272, 0.518], [-2.287, -1.175, 0.211], [-0.742, -2.562, 1.445], [-0.16, -1.289, 2.004], [-0.511, -0.788, 3.039], [0.799, -0.807, 1.203], [1.458, 0.404, 1.653], [2.852, 0.355, 1.076], [0.745, 1.642, 1.2], [0.609, 1.888, -0.242], [-0.32, 1.241, -1.058], [-0.334, 1.452, -2.433], [0.592, 2.32, -2.98], [0.583, 2.528, -4.309], [1.522, 2.987, -2.206], [1.52, 2.762, -0.834], [-4.336, -2.68, -0.325], [-3.875, -4.237, -1.068], [-3.23, -2.7, -1.709], [-1.105, -3.173, 2.268], [0.01, -3.125, 0.895], [1.486, 0.369, 2.741], [3.404, 1.249, 1.369], [2.82, 0.311, -0.011], [3.384, -0.518, 1.449], [-0.366, 1.511, 1.631], [1.087, 2.49, 1.749], [-1.043, 0.569, -0.616], [-1.052, 0.961, -3.072], [2.223, 3.665, -2.671], [2.239, 3.283, -0.214]],
 "forces": [[-1.0, -3.1, -0.7], [-0.2, -1.2, 0.3], [-3.5, 6.5, -2.7], [1.8, -4.8, 1.1], [3.4, -2.9, 0.5], [-3.0, 5.6, 3.9], [1.2, -2.4, -1.7], [-4.6, 16.0, -3.6], [90.6, -28.5, -14.3], [24.1, -31.0, 12.8], [-444.9, -91.1, 167.6], [72.9, 26.9, -82.6], [-5.2, -6.5, 13.3], [2.9, 5.2, 5.6], [-1.4, -1.1, -2.0], [0.5, -0.1, 1.8], [3.1, 8.0, -2.9], [-1.8, 8.2, -29.3], [-1.1, 1.2, 1.0], [1.4, 1.7, 0.4], [0.8, 0.7, -0.9], [-0.2, 0.1, -0.1], [-0.7, 0.5, 0.0], [-6.4, 8.6, -5.1], [-1.7, -1.5, 0.0], [-1.5, 0.0, 0.0], [5.8, 0.6, -3.7], [205.1, 27.8, -76.9], [65.4, 62.0, 19.2], [0.7, -1.0, 0.7], [-1.5, -1.2, -0.1], [-1.4, -0.3, -0.7], [0.7, -3.0, -1.2]]}